Acidities, computed (gas phase, 298.15 K, ±0.03 eV)

CS(=O)(=O)COc1cccc(C(F)(F)F)c1:

ion formed	atom	deprotonation enthalpy (eV)
CS(=O)(=O)[CH-]Oc1cccc(C(F)(F)F)c1	C	15.332
[CH2-]S(=O)(=O)COc1cccc(C(F)(F)F)c1	C	15.395

CS(=O)(=O)COc1cccc(C(N)=O)c1:

ion formed	atom	deprotonation enthalpy (eV)
CS(=O)(=O)COc1cccc(C([NH-])=O)c1	N	15.127
[CH2-]S(=O)(=O)COc1cccc(C(N)=O)c1	C	15.253
CS(=O)(=O)[CH-]Oc1cccc(C(N)=O)c1	C	15.307

CS(=O)(=O)COc1cccc(C2CC2)c1:

ion formed	atom	deprotonation enthalpy (eV)
[CH2-]S(=O)(=O)COc1cccc(C2CC2)c1	C	15.660
CS(=O)(=O)[CH-]Oc1cccc(C2CC2)c1	C	15.676